Conformers of NC[C@](N)(O)CBr (calculated, gas phase, atoms numbered as in the SMILES, hydrogens last, from a machine-learned potential, ±0.4 kJ/mol)

conformer	shape	ΔE (kJ/mol)
1	H8-N1-C2-C3 178°; N1-C2-C3-N4 180°; C2-C3-N4-H12 175°; C2-C3-O5-H14 -169°; C2-C3-C6-Br7 175°	0.0
2	H8-N1-C2-C3 89°; N1-C2-C3-N4 173°; C2-C3-N4-H12 178°; C2-C3-O5-H14 -37°; C2-C3-C6-Br7 -57°; hydrogen bond O5-H···N1 2.15 Å	3.4
3	H8-N1-C2-C3 44°; N1-C2-C3-N4 -58°; C2-C3-N4-H12 -68°; C2-C3-O5-H14 -174°; C2-C3-C6-Br7 176°	5.4
4	H8-N1-C2-C3 -151°; N1-C2-C3-N4 170°; C2-C3-N4-H12 -69°; C2-C3-O5-H14 -37°; C2-C3-C6-Br7 -180°; hydrogen bond O5-H···N1 2.13 Å	5.7
5	H8-N1-C2-C3 151°; N1-C2-C3-N4 65°; C2-C3-N4-H12 176°; C2-C3-O5-H14 44°; C2-C3-C6-Br7 -178°; hydrogen bond O5-H···N1 2.24 Å	5.9

16
NC[C@](N)(O)CBr conformer 1, 0.0 kJ/mol
N -0.1955 -1.8406 0.9038
C 0.1479 -0.4487 1.1514
C -0.0941 0.3935 -0.0973
N 0.2504 1.7575 0.2052
O -1.4702 0.1962 -0.4065
C 0.7877 -0.1184 -1.2241
Br 0.3994 0.8094 -2.8980
H -0.0023 -2.4021 1.7206
H -1.1853 -1.9113 0.7090
H 1.2020 -0.3768 1.4138
H -0.4293 0.0192 1.9583
H 0.1804 2.3346 -0.6236
H -0.3953 2.1249 0.8916
H -1.6303 0.5622 -1.2828
H 0.5997 -1.1684 -1.4067
H 1.8349 0.0688 -1.0148

16
NC[C@](N)(O)CBr conformer 2, 3.4 kJ/mol
N -0.2639 -1.8969 0.2533
C -0.1092 -0.8356 -0.7433
C 0.3575 0.4411 -0.0512
N 0.6535 1.4275 -1.0420
O 1.5120 0.1382 0.7292
C -0.6607 0.9828 0.9469
Br -2.4167 1.3392 0.1966
H -1.1970 -1.8838 0.6437
H -0.1396 -2.8051 -0.1688
H -1.0117 -0.6268 -1.3169
H 0.6798 -1.1262 -1.4375
H 0.9400 2.2925 -0.6026
H 1.4273 1.1110 -1.6117
H 1.3436 -0.7442 1.0913
H -0.3030 1.9187 1.3649
H -0.8118 0.2675 1.7481

16
NC[C@](N)(O)CBr conformer 3, 5.4 kJ/mol
N -0.1942 1.0085 -1.8752
C 0.4432 1.1234 -0.5782
C 0.0652 0.0579 0.4613
N -1.3627 0.0908 0.6541
O 0.8173 0.4132 1.6108
C 0.4813 -1.3144 -0.0414
Br 0.1446 -2.6991 1.2902
H -1.1793 0.8112 -1.7520
H 0.2010 0.2500 -2.4121
H 1.5251 1.1186 -0.7013
H 0.1810 2.0849 -0.1325
H -1.6175 0.9571 1.1112
H -1.6692 -0.6731 1.2434
H 0.6966 -0.2789 2.2690
H 1.5495 -1.3421 -0.2280
H -0.0818 -1.6080 -0.9194

16
NC[C@](N)(O)CBr conformer 4, 5.7 kJ/mol
N 0.8083 1.2411 1.3135
C 0.0234 1.1505 0.0820
C -0.4097 -0.3020 -0.1602
N -1.3623 -0.3152 -1.2295
O -0.9734 -0.8051 1.0362
C 0.8189 -1.1112 -0.5603
Br 0.4064 -2.9747 -0.9074
H 0.7009 2.1470 1.7442
H 1.7944 1.1176 1.1334
H -0.8899 1.7303 0.2140
H 0.5354 1.5296 -0.8043
H -2.2164 0.1270 -0.9144
H -1.5930 -1.2726 -1.4666
H -0.4468 -0.4180 1.7498
H 1.5472 -1.1206 0.2446
H 1.2568 -0.7237 -1.4749